## Isomers of C17H25FN4O (computed, gas phase, 298.15 K, from a machine-learned potential, ±1.4 kJ/mol)

isomer	ΔH relative to the lowest isomer listed (kJ/mol)
CO[C@H]1C[C@H]2[C@H](F)CCN[C@@]23CCC[C@]13[C@H](C)c1cnncn1	219.4
CO[C@H]1C[C@@H]2[C@H](F)CCN[C@]23CCC[C@@]13[C@H](C)c1cnncn1	211.6
CO[C@H]1C[C@@H]2[C@H](F)CCN[C@@]23CCC[C@]13[C@H](C)c1cnncn1	71.6
CO[C@H]1C[C@H]2[C@@H](F)CCN[C@]23CCC[C@]13[C@@H](C)c1cnncn1	0.0